Heats of reaction (calculated, isolated molecules, 298.15 K, ±0.7 kcal/mol):

{"reaction": "CC(=O)NCOC(=O)CNC(C)=O + O (water) -> CC(=O)NCOC(=O)CN + CC(=O)O (acetic acid)", "heat_of_reaction_kcal_per_mol": 8.0, "delta_g_kcal_per_mol": 4.4}
{"reaction": "O=[N+]([O-])OC1CCCC1 + O (water) -> OC1CCCC1 (hydroxycyclopentane) + O[N+](=O)[O-] (nitric acid)", "heat_of_reaction_kcal_per_mol": 6.6, "delta_g_kcal_per_mol": 5.1}
{"reaction": "O=[N+]([O-])C1CCCC([N+](=O)[O-])C1 + 3 [H][H] (hydrogen) -> NC1CCCC([N+](=O)[O-])C1 + 2 O (water)", "heat_of_reaction_kcal_per_mol": -104.5, "delta_g_kcal_per_mol": -101.3}
{"reaction": "Oc1c[nH]c2cc(Cl)ccc12 + O[N+](=O)[O-] (nitric acid) -> O=[N+]([O-])c1c(Cl)ccc2c(O)c[nH]c12 + O (water)", "heat_of_reaction_kcal_per_mol": -26.0, "delta_g_kcal_per_mol": -24.1}
{"reaction": "CCCC(=O)OP(=O)(O)O + ClCl (chlorine) -> O=C(CCCCl)OP(=O)(O)O + Cl (hydrogen chloride)", "heat_of_reaction_kcal_per_mol": -28.8, "delta_g_kcal_per_mol": -27.5}